Reaction thermochemistry (calculated, gas phase, 298.15 K, from a machine-learned potential, ±0.03 eV):

reaction	type	ΔH (eV)
CC(=O)c1cc(N)n[nH]1 + hydroxylamine, NO = CC(=NO)c1cc(N)n[nH]1 + water, O	oxime formation	-0.473
CC(=O)c1cc(N)n[nH]1 + methanol, CO = COC(C)(O)c1cc(N)n[nH]1	addition of methanol to the carbonyl group	-0.259
CC(=O)c1cc(N)n[nH]1 + chlorine, ClCl = Nc1cc(C(=O)CCl)[nH]n1 + hydrogen chloride, Cl	chlorination of a saturated carbon	-1.023
CC(=O)c1cc(N)n[nH]1 + water, O = CC(O)(O)c1cc(N)n[nH]1	hydration of the carbonyl group	-0.073
C=C(C)N(C#N)C(=O)O + chlorine, ClCl = C=C(CCl)N(C#N)C(=O)O + hydrogen chloride, Cl	chlorination of a saturated carbon	-1.144
C=C(C)N(C#N)C(=O)O + water, O = C=C(C)N(C(N)=O)C(=O)O	addition of water to the C≡N bond	-1.583
C=C(C)N(C#N)C(=O)O + hydrogen bromide, Br = CC(CBr)N(C#N)C(=O)O	addition of hydrogen bromide to the C=C bond	-0.773
C=C(C)N(C#N)C(=O)O + methylamine, CN = C=C(C)N(C#N)C(=O)NC + water, O	condensation of the acid with methylamine	-0.439
NC(=O)CC=CF + water, O = NC(=O)CCC(O)F	addition of water to the C=C bond	-1.006
NC(=O)CC=CF + hydrogen bromide, Br = NC(=O)CC(Br)CF	addition of hydrogen bromide to the C=C bond	-0.737
NC(=O)CC=CF + 1,3-butadiene, C=CC=C = NC(=O)CC1CC=CCC1F	Diels-Alder reaction with 1,3-butadiene	-1.903
NC(=O)CC=CF + water, O = ammonia, N + O=C(O)CC=CF	hydrolysis of the C(=O)-N bond	0.038
CC(=O)C1NC1C=O + hydrogen cyanide, C#N = CC(O)(C#N)C1NC1C=O	addition of hydrogen cyanide to the carbonyl group	-0.509
CC(=O)C1NC1C=O + hydroxylamine, NO = CC(=O)C1NC1C=NO + water, O	oxime formation	-0.555
CC(=O)C1NC1C=O + methane, C = ethane, CC + O=CC1NC1C=O	exchange of groups with methane	0.487
CC(=O)C1NC1C=O + hydrogen, [H][H] = CC(=O)C1NC1CO	hydrogenation of the C=O bond	-0.856
NC(=O)C1=CCCC1C(F)F + water, O = ammonia, N + O=C(O)C1=CCCC1C(F)F	hydrolysis of the C(=O)-N bond	0.012
NC(=O)C1=CCCC1C(F)F + hydrogen bromide, Br = NC(=O)C1(Br)CCCC1C(F)F	addition of hydrogen bromide to the C=C bond	-0.457
NC(=O)C1=CCCC1C(F)F + chlorine, ClCl = NC(=O)C1=CC(Cl)CC1C(F)F + hydrogen chloride, Cl	chlorination of a saturated carbon	-1.311
NC(=O)C1=CCCC1C(F)F + hydrogen, [H][H] = NC(=O)C1CCCC1C(F)F	hydrogenation of the C=C bond	-1.138
O=C(O)CC(=O)c1ccc([N+](=O)[O-])cc1 + chlorine, ClCl = O=C(O)CC(=O)c1ccc([N+](=O)[O-])c(Cl)c1 + hydrogen chloride, Cl	chlorination of the aromatic ring	-0.947
O=C(O)CC(=O)c1ccc([N+](=O)[O-])cc1 + nitric acid, O[N+](=O)[O-] = O=C(O)CC(=O)c1ccc([N+](=O)[O-])c([N+](=O)[O-])c1 + water, O	nitration of the aromatic ring with nitric acid	-0.803
O=C(O)CC(=O)c1ccc([N+](=O)[O-])cc1 + methane, C = Cc1ccc([N+](=O)[O-])cc1 + O=CCC(=O)O	exchange of groups with methane	0.344
O=C(O)CC(=O)c1ccc([N+](=O)[O-])cc1 = CC(=O)c1ccc([N+](=O)[O-])cc1 + carbon dioxide, O=C=O	loss of carbon dioxide	-0.448
N#CC(NC(=O)c1ccccc1)C(=O)O + water, O = N#CC(N)C(=O)O + benzoic acid, O=C(O)c1ccccc1	hydrolysis of the C(=O)-N bond	0.128
N#CC(NC(=O)c1ccccc1)C(=O)O + methylamine, CN = CNC(=O)C(C#N)NC(=O)c1ccccc1 + water, O	condensation of the acid with methylamine	-0.486
N#CC(NC(=O)c1ccccc1)C(=O)O + chlorine, ClCl = N#CC(NC(=O)c1ccccc1Cl)C(=O)O + hydrogen chloride, Cl	chlorination of the aromatic ring	-1.141
N#CC(NC(=O)c1ccccc1)C(=O)O + methanol, CO = COC(=O)C(C#N)NC(=O)c1ccccc1 + water, O	esterification with methanol	-0.265
CN(C)N1CCN(Br)CC1 + chlorine, ClCl = CN(C)N1CCN(Br)C(Cl)C1 + hydrogen chloride, Cl	chlorination of a saturated carbon	-1.270
CN(C)N1CCN(Br)CC1 + chlorine, ClCl = CN(C)N1CCN(Br)CC1Cl + hydrogen chloride, Cl	chlorination of a saturated carbon	-1.252
C=CCCC#CN + hydrogen chloride, Cl = NC#CCCCCCl	addition of hydrogen chloride to the C=C bond	-0.674
C=CCCC#CN + hydrogen bromide, Br = NC#CCCCCBr	addition of hydrogen bromide to the C=C bond	-0.772
C=CCCC#CN + hydrogen chloride, Cl = CC(Cl)CCC#CN	addition of hydrogen chloride to the C=C bond	-0.823
C=CCCC#CN + methane, C = ethylene, C=C + CCCC#CN	exchange of groups with methane	0.213
COC(Cc1ccc([N+](=O)[O-])cc1)OC + methane, C = CCc1ccc([N+](=O)[O-])cc1 + COCOC	exchange of groups with methane	0.298
COC(Cc1ccc([N+](=O)[O-])cc1)OC + 3 hydrogen, [H][H] = COC(Cc1ccc(N)cc1)OC + 2 water, O	reduction of the nitro group with hydrogen	-4.697
COC(Cc1ccc([N+](=O)[O-])cc1)OC + chlorine, ClCl = COC(OC)C(Cl)c1ccc([N+](=O)[O-])cc1 + hydrogen chloride, Cl	chlorination of a saturated carbon	-1.143
COC(Cc1ccc([N+](=O)[O-])cc1)OC + chlorine, ClCl = COC(Cl)(Cc1ccc([N+](=O)[O-])cc1)OC + hydrogen chloride, Cl	chlorination of a saturated carbon	-1.465
C=CCCCC#N + hydrogen bromide, Br = N#CCCCCCBr	addition of hydrogen bromide to the C=C bond	-0.710
C=CCCCC#N + bromine, BrBr = N#CCCCC(Br)CBr	addition of bromine to the C=C bond	-1.254
C=CCCCC#N + methane, C = propene, C=CC + CCCC#N	exchange of groups with methane	0.125
C=CCCCC#N + chlorine, ClCl = C=CCCC(Cl)C#N + hydrogen chloride, Cl	chlorination of a saturated carbon	-1.049